# Calculated geometry and vibrations (isolated molecules, Å, at the energy minimum)

## CC(C)[C@H](Cl)CCCC#N, C8H14ClN

24
C8H14ClN
C -0.0517 -2.2589 1.3065
C 0.7167 -1.4293 0.2855
C 2.2192 -1.5895 0.4771
C 0.3138 0.0446 0.2644
Cl 0.6759 0.8355 1.8503
C -1.1427 0.2792 -0.0950
C -1.5605 1.7428 -0.1788
C -0.6793 2.5924 -1.0999
C -0.5530 2.0016 -2.4333
N -0.4618 1.4912 -3.4670
H 0.2878 -3.2933 1.2702
H -1.1241 -2.2566 1.1194
H 0.1221 -1.8828 2.3142
H 0.4625 -1.7909 -0.7173
H 2.7764 -1.0080 -0.2578
H 2.5046 -2.6349 0.3686
H 2.5180 -1.2575 1.4706
H 0.9628 0.5594 -0.4433
H -1.7811 -0.2232 0.6307
H -1.3086 -0.2027 -1.0631
H -2.5915 1.7907 -0.5292
H -1.5310 2.1937 0.8122
H -1.0953 3.5934 -1.2039
H 0.3209 2.7033 -0.6809

Harmonic vibrations (cm^-1): 36, 46, 73, 140, 151, 210, 218, 235, 245, 272, 320, 373, 380, 453, 460, 534, 586, 654, 775, 840, 859, 921, 935, 946, 979, 1006, 1041, 1070, 1108, 1134, 1155, 1195, 1218, 1224, 1283, 1298, 1330, 1355, 1371, 1374, 1397, 1411, 1414, 1427, 1481, 1488, 1496, 1496, 1502, 1514, 1520, 2293, 3012, 3035, 3038, 3044, 3062, 3067, 3079, 3103, 3111, 3114, 3118, 3118, 3123, 3126
Zero-point energy: 130.7 kcal/mol
Entropy at 298.15 K (vibrations below 60 cm^-1 counted as 60): 450.4 J/(mol K)
Rotational constants (GHz): 1.582, 0.674, 0.585

## CCCc1nc(Br)nc(CNc2cnnnc2OC)n1, C11H14BrN7O

34
C11H14BrN7O
C -4.1863 4.1303 1.8095
C -3.3349 2.8818 1.6411
C -3.3767 2.3637 0.2000
C -2.5396 1.1382 0.0653
N -3.1336 -0.0456 0.2936
C -2.3272 -1.0833 0.2026
Br -3.0880 -2.7735 0.5032
N -1.0306 -1.0667 -0.0799
C -0.5435 0.1575 -0.2761
C 0.9138 0.2950 -0.6030
N 1.5920 -0.9612 -0.4853
C 2.9010 -1.0970 -0.8040
C 3.7718 -0.0777 -1.1335
N 5.0718 -0.2987 -1.4138
N 5.5639 -1.5007 -1.3891
N 4.7763 -2.5532 -1.0854
C 3.5126 -2.3693 -0.8077
O 2.7160 -3.4041 -0.5103
C 3.3374 -4.6944 -0.5093
N -1.2450 1.2876 -0.2186
H -5.2283 3.9258 1.5646
H -3.8387 4.9286 1.1538
H -4.1472 4.4957 2.8339
H -2.2984 3.0937 1.9093
H -3.6863 2.0937 2.3094
H -4.4023 2.1200 -0.0732
H -2.9929 3.1266 -0.4759
H 1.3353 1.0444 0.0727
H 0.9873 0.7112 -1.6153
H 1.0292 -1.7900 -0.3800
H 3.4601 0.9557 -1.1815
H 3.7435 -4.9200 -1.4917
H 2.5471 -5.3882 -0.2474
H 4.1403 -4.7259 0.2221

Harmonic vibrations (cm^-1): 17, 17, 22, 40, 65, 83, 90, 118, 120, 146, 150, 183, 188, 200, 224, 246, 257, 267, 308, 308, 338, 384, 441, 480, 498, 554, 581, 598, 609, 638, 643, 687, 709, 757, 792, 818, 825, 886, 895, 900, 916, 925, 983, 1006, 1025, 1044, 1058, 1065, 1097, 1118, 1134, 1171, 1183, 1186, 1212, 1247, 1258, 1263, 1295, 1306, 1310, 1330, 1343, 1380, 1391, 1405, 1420, 1427, 1456, 1490, 1494, 1498, 1503, 1508, 1508, 1512, 1516, 1534, 1565, 1595, 1603, 1636, 2996, 3039, 3041, 3045, 3066, 3068, 3080, 3114, 3124, 3130, 3150, 3180, 3200, 3606
Zero-point energy: 164.2 kcal/mol
Entropy at 298.15 K (vibrations below 60 cm^-1 counted as 60): 615.7 J/(mol K)
Rotational constants (GHz): 0.366, 0.125, 0.095

## NC(=O)COC(=O)C(N)N, C4H9N3O3

19
C4H9N3O3
N -1.5994 1.3145 -1.0078
C -0.9413 1.0843 -2.1635
O -1.0479 1.7685 -3.1626
C -0.0248 -0.1273 -2.1933
O -0.0332 -0.8503 -0.9591
C 0.8396 -0.4356 -0.0299
O 1.7325 0.3467 -0.2172
C 0.4641 -0.9798 1.3353
N 1.6703 -1.1596 2.0979
N -0.5483 -0.0277 1.8161
H -1.4778 0.7499 -0.1812
H -2.1882 2.1260 -0.9720
H 0.9794 0.2054 -2.4389
H -0.3865 -0.8117 -2.9535
H -0.0387 -1.9360 1.2082
H 2.2623 -0.3427 2.0186
H 1.4725 -1.3384 3.0716
H -0.0914 0.8240 2.1208
H -1.0432 -0.4100 2.6105

Harmonic vibrations (cm^-1): 44, 70, 81, 103, 224, 254, 281, 323, 338, 344, 360, 441, 486, 520, 549, 602, 695, 709, 777, 805, 862, 868, 876, 1035, 1051, 1075, 1110, 1136, 1157, 1210, 1278, 1303, 1374, 1404, 1409, 1460, 1478, 1640, 1645, 1652, 1770, 1815, 3107, 3110, 3174, 3494, 3513, 3538, 3591, 3614, 3704
Zero-point energy: 96.4 kcal/mol
Entropy at 298.15 K (vibrations below 60 cm^-1 counted as 60): 425.5 J/(mol K)
Rotational constants (GHz): 2.893, 0.775, 0.693

## C=NCS, C2H5NS

9
C2H5NS
C 0.8188 1.0307 0.8777
N -0.1502 0.2214 0.7600
C -0.0750 -0.7168 -0.3404
S -1.3472 -0.3753 -1.5816
H 0.8018 1.7573 1.6812
H 1.6765 1.0351 0.1996
H -0.2132 -1.7222 0.0475
H 0.8754 -0.6684 -0.8824
H -2.3869 -0.5619 -0.7616

Harmonic vibrations (cm^-1): 99, 207, 340, 468, 663, 764, 854, 982, 1052, 1058, 1209, 1265, 1317, 1482, 1497, 1698, 2710, 3010, 3027, 3121, 3179
Zero-point energy: 42.9 kcal/mol
Entropy at 298.15 K (vibrations below 60 cm^-1 counted as 60): 303.2 J/(mol K)
Rotational constants (GHz): 20.950, 3.058, 2.974

## C[C@H](NC(=O)c1nnsn1)c1nc(S(N)(=O)=O)cc2ccccc12, C13H12N6O3S2

36
C13H12N6O3S2
C 2.5431 -0.9763 0.2056
C 1.0365 -1.2004 0.0635
N 0.6815 -1.4836 -1.3081
C 0.8120 -2.7157 -1.8272
O 1.2568 -3.6832 -1.2399
C 0.3332 -2.8010 -3.2512
N -0.2126 -1.7077 -3.8715
N -0.5717 -1.9786 -5.0848
S -0.2166 -3.5649 -5.3954
N 0.4074 -3.9138 -3.9521
C 0.2655 0.0243 0.5064
N -0.1544 0.8141 -0.4497
C -0.8291 1.9367 -0.1143
S -1.3113 2.9356 -1.4951
N -2.1763 1.8899 -2.4001
O -0.1202 3.2808 -2.1970
O -2.2152 3.9264 -1.0061
C -1.1067 2.3251 1.1608
C -0.6562 1.4937 2.2175
C -0.8987 1.8094 3.5741
C -0.4578 0.9723 4.5669
C 0.2374 -0.2120 4.2445
C 0.4864 -0.5401 2.9352
C 0.0474 0.3086 1.8914
H 2.8445 -0.1283 -0.4080
H 2.8130 -0.7704 1.2404
H 3.0708 -1.8675 -0.1271
H 0.7440 -2.0652 0.6602
H 0.2821 -0.7323 -1.8523
H -3.1077 2.2276 -2.5859
H -1.6793 1.5470 -3.2084
H -1.6580 3.2341 1.3526
H -1.4370 2.7166 3.8120
H -0.6446 1.2160 5.6030
H 0.5741 -0.8657 5.0363
H 1.0175 -1.4517 2.7039

Harmonic vibrations (cm^-1): 22, 25, 37, 45, 60, 72, 91, 102, 106, 148, 177, 182, 201, 204, 236, 245, 256, 280, 294, 331, 348, 370, 411, 440, 465, 471, 497, 504, 513, 533, 545, 557, 580, 608, 627, 634, 637, 660, 679, 700, 752, 767, 805, 809, 812, 862, 871, 878, 882, 897, 915, 921, 954, 983, 1009, 1018, 1028, 1050, 1072, 1080, 1113, 1134, 1158, 1170, 1194, 1202, 1212, 1223, 1242, 1282, 1309, 1327, 1363, 1388, 1400, 1415, 1416, 1420, 1439, 1474, 1479, 1501, 1507, 1543, 1564, 1584, 1612, 1632, 1668, 1757, 3045, 3072, 3128, 3140, 3186, 3195, 3205, 3213, 3214, 3548, 3570, 3672
Zero-point energy: 161.8 kcal/mol
Entropy at 298.15 K (vibrations below 60 cm^-1 counted as 60): 639.8 J/(mol K)
Rotational constants (GHz): 0.288, 0.132, 0.096

## CP(C)c1cnc(/N=C\c2cccnc2)nc1, C12H13N4P

30
C12H13N4P
C 0.7112 -3.4167 2.9267
P 1.6427 -1.8659 2.6030
C 2.5507 -2.3807 1.0895
C 0.3273 -0.8432 1.8539
C -0.5026 -1.2396 0.8045
N -1.4416 -0.4606 0.2748
C -1.5568 0.7571 0.8191
N -2.5854 1.5599 0.3264
C -2.5312 2.1100 -0.8188
C -1.4329 2.1281 -1.8013
C -0.0835 1.9333 -1.5014
C 0.8367 1.9795 -2.5355
C 0.3849 2.2153 -3.8302
N -0.8969 2.4216 -4.1388
C -1.7694 2.3857 -3.1321
N -0.8491 1.2527 1.8350
C 0.0881 0.4438 2.3307
H 1.4135 -4.1771 3.2681
H 0.1922 -3.7906 2.0439
H -0.0141 -3.2447 3.7203
H 3.3071 -3.1136 1.3698
H 1.8982 -2.8220 0.3355
H 3.0583 -1.5181 0.6605
H -0.4109 -2.2250 0.3613
H -3.4285 2.6393 -1.1326
H 0.2457 1.7762 -0.4847
H 1.8910 1.8406 -2.3467
H 1.0836 2.2502 -4.6558
H -2.8060 2.5643 -3.3947
H 0.6775 0.8402 3.1498

Harmonic vibrations (cm^-1): 18, 28, 32, 63, 94, 115, 163, 172, 196, 207, 219, 245, 295, 326, 352, 396, 400, 401, 447, 453, 555, 603, 628, 643, 668, 694, 708, 722, 725, 811, 827, 830, 843, 882, 892, 918, 943, 964, 970, 974, 992, 1009, 1009, 1042, 1046, 1062, 1144, 1151, 1200, 1206, 1247, 1275, 1289, 1308, 1319, 1334, 1367, 1387, 1421, 1442, 1465, 1469, 1475, 1478, 1480, 1518, 1571, 1612, 1618, 1637, 1721, 3029, 3032, 3114, 3116, 3117, 3129, 3131, 3157, 3159, 3164, 3179, 3202, 3216
Zero-point energy: 146.5 kcal/mol
Entropy at 298.15 K (vibrations below 60 cm^-1 counted as 60): 533.4 J/(mol K)
Rotational constants (GHz): 0.861, 0.227, 0.197